## Conformers (calculated, isolated molecules, atoms numbered as in the SMILES, hydrogens last, from a machine-learned potential, ±0.1 kcal/mol)

### COC(=O)c1c(Br)ccc2c1[C@H](N(C)c1ccn[nH]1)CCCC2

conformer: shape | energy above the lowest (kcal/mol)
1: C1-O2-C3-O4 -4°; O2-C3-C5-C6 76°; C11-C12-N13-C14 80°; C12-N13-C15-C16 -97°; hydrogen bond N19-H···O4 2.05 Å | 0.00
2: C1-O2-C3-O4 1°; O2-C3-C5-C6 -67°; C11-C12-N13-C14 -68°; C12-N13-C15-C16 128°; hydrogen bond N19-H···O4 2.11 Å | 0.79
3: C1-O2-C3-O4 3°; O2-C3-C5-C6 -66°; C11-C12-N13-C14 -71°; C12-N13-C15-C16 124°; hydrogen bond N19-H···O4 2.11 Å | 1.25
4: C1-O2-C3-O4 1°; O2-C3-C5-C6 -67°; C11-C12-N13-C14 153°; C12-N13-C15-C16 -125° | 2.79

### CC(C)(C)CC(=N)OCC(F)F

1: C1-C2-C5-C6 -59°; C2-C5-C6-N7 -89°; C5-C6-O8-C9 -176°; C6-O8-C9-C10 -80°; O8-C9-C10-F11 -61° | 0.00
2: C1-C2-C5-C6 -178°; C2-C5-C6-N7 -90°; C5-C6-O8-C9 -177°; C6-O8-C9-C10 176°; O8-C9-C10-F11 59° | 1.17
3: C1-C2-C5-C6 177°; C2-C5-C6-N7 -95°; C5-C6-O8-C9 -176°; C6-O8-C9-C10 101°; O8-C9-C10-F11 61° | 1.77
4: C1-C2-C5-C6 -178°; C2-C5-C6-N7 -88°; C5-C6-O8-C9 178°; C6-O8-C9-C10 -106°; O8-C9-C10-F11 56° | 2.50
5: C1-C2-C5-C6 63°; C2-C5-C6-N7 -93°; C5-C6-O8-C9 -177°; C6-O8-C9-C10 176°; O8-C9-C10-F11 -69° | 3.70

### CO[C@H](C)c1cncc(NB(O)O[Si](C)(C)C)c1C(F)(F)F

1: C1-O2-C3-C4 -166°; O2-C3-C5-C6 39°; C8-C9-N10-B11 -42°; C9-N10-B11-O12 176°; N10-B11-O12-H33 177° | 0.00
2: C1-O2-C3-C4 -164°; O2-C3-C5-C6 28°; C8-C9-N10-B11 -44°; C9-N10-B11-O12 0°; N10-B11-O12-H33 -4° | 1.01
3: C1-O2-C3-C4 -164°; O2-C3-C5-C6 -134°; C8-C9-N10-B11 41°; C9-N10-B11-O12 -176°; N10-B11-O12-H33 -178° | 2.66
4: C1-O2-C3-C4 -167°; O2-C3-C5-C6 -126°; C8-C9-N10-B11 -43°; C9-N10-B11-O12 176°; N10-B11-O12-H33 177° | 3.30
5: C1-O2-C3-C4 -167°; O2-C3-C5-C6 40°; C8-C9-N10-B11 -45°; C9-N10-B11-O12 -1°; N10-B11-O12-H33 -3° | 3.38

### FC(F)(F)c1cccc(CCS)c1

1: F1-C2-C5-C6 -149°; C8-C9-C10-C11 103°; C9-C10-C11-S12 -66°; C10-C11-S12-H21 64° | 0.00
2: F1-C2-C5-C6 -92°; C8-C9-C10-C11 77°; C9-C10-C11-S12 66°; C10-C11-S12-H21 -64° | 0.08
3: F1-C2-C5-C6 -91°; C8-C9-C10-C11 -88°; C9-C10-C11-S12 178°; C10-C11-S12-H21 64° | 0.63
4: F1-C2-C5-C6 -152°; C8-C9-C10-C11 -87°; C9-C10-C11-S12 178°; C10-C11-S12-H21 64° | 0.64
5: F1-C2-C5-C6 -92°; C8-C9-C10-C11 -89°; C9-C10-C11-S12 -179°; C10-C11-S12-H21 -64° | 0.69